Reaction enthalpies from bond strengths, calculated (gas phase, 298.15 K, bond dissociation enthalpies in kcal/mol, from a machine-learned potential, ±0.6 kcal/mol)

Cc1ccc(C=C=Cc2ccco2)cc1 + ClCl (chlorine) -> CCl (chloromethane) + Clc1ccc(C=C=Cc2ccco2)cc1; broken C-C in Cc1ccc(C=C=Cc2ccco2)cc1 103.4, Cl-Cl in ClCl (chlorine) 57.8; formed C-Cl in CCl (chloromethane) 83.6, C-Cl in Clc1ccc(C=C=Cc2ccco2)cc1 97.2; ΔH 161.2 - 180.8 = -19.6 kcal/mol

ClCC=C=CC1CO1 + ClCl (chlorine) -> ClCC=C=CC1(Cl)CO1 + Cl (hydrogen chloride); broken C-H in ClCC=C=CC1CO1 96.7, Cl-Cl in ClCl (chlorine) 57.8; formed C-Cl in ClCC=C=CC1(Cl)CO1 81.1, H-Cl in Cl (hydrogen chloride) 103.0; ΔH 154.5 - 184.1 = -29.6 kcal/mol

Clc1ccc(C=C=Cc2ccco2)cc1 + S (hydrogen sulfide) -> Sc1ccc(Cl)cc1 + C=C=Cc1ccco1; broken C-C in Clc1ccc(C=C=Cc2ccco2)cc1 88.1, S-H in S (hydrogen sulfide) 90.9; formed C-S in Sc1ccc(Cl)cc1 87.8, C-H in C=C=Cc1ccco1 81.5; ΔH 179.0 - 169.3 = 9.7 kcal/mol